# Calculated reaction energies (isolated molecules, 298.15 K, ±0.03 eV)

| reaction | heat of reaction (eV) |
| --- | --- |
| CC(=O)NCNC(=O)C(N)N(C)C + chlorine (ClCl) → CC(=O)NCNC(=O)C(N)N(C)CCl + hydrogen chloride (Cl) | -1.358 |
| CC(=O)NCNC(=O)C(N)OC(C)=O + chlorine (ClCl) → CC(=O)NCNC(=O)C(N)OC(=O)CCl + hydrogen chloride (Cl) | -0.934 |
| CC(=O)NCNC(=O)C(N)OC(C)=O + water (O) → acetic acid (CC(=O)O) + CC(=O)OC(N)C(=O)NCN | 0.284 |